## Conformers (computed, isolated molecules, atoms numbered as in the SMILES, hydrogens last, ±0.004 eV)

### C#C[C@@H]1c2[nH]nnc2NC[C@H]1OC

conformer	shape	relative energy (eV)
1	C10-C11-O12-C13 -87°	0.000
2	C10-C11-O12-C13 -163°	0.025
3	C10-C11-O12-C13 -156°	0.080
4	C10-C11-O12-C13 72°	0.124
5	C10-C11-O12-C13 74°	0.138

### C#C[C@@H]1c2c(noc2C=O)C[C@@H](C[C@@H]2CCC[C@H]2SC)C[C@@H]1O

conformer	shape	relative energy (eV)
1	O7-C8-C9-O10 -179°; C11-C12-C13-C14 -172°; C12-C13-C14-C15 -91°; C17-C18-S19-C20 68°; C21-C22-O23-H46 -64°	0.000
2	O7-C8-C9-O10 -179°; C11-C12-C13-C14 -70°; C12-C13-C14-C15 84°; C17-C18-S19-C20 -64°; C21-C22-O23-H46 -64°	0.055
3	O7-C8-C9-O10 -178°; C11-C12-C13-C14 180°; C12-C13-C14-C15 -167°; C17-C18-S19-C20 -63°; C21-C22-O23-H46 -62°	0.087
4	O7-C8-C9-O10 1°; C11-C12-C13-C14 -62°; C12-C13-C14-C15 -56°; C17-C18-S19-C20 -64°; C21-C22-O23-H46 171°	0.112
5	O7-C8-C9-O10 -178°; C11-C12-C13-C14 -63°; C12-C13-C14-C15 -55°; C17-C18-S19-C20 -63°; C21-C22-O23-H46 -177°	0.118

### C#C[C@@H]1c2cc(P(C)C)c(Oc3csnn3)cc2CC[C@@H]1NO

conformer	shape	relative energy (eV)
1	C5-C6-P7-C8 -112°; C6-C10-O11-C12 90°; C10-O11-C12-C13 1°; C20-C21-N22-O23 56°; C21-N22-O23-H41 124°	0.000
2	C5-C6-P7-C8 111°; C6-C10-O11-C12 -96°; C10-O11-C12-C13 3°; C20-C21-N22-O23 174°; C21-N22-O23-H41 121°	0.016
3	C5-C6-P7-C8 -7°; C6-C10-O11-C12 123°; C10-O11-C12-C13 163°; C20-C21-N22-O23 56°; C21-N22-O23-H41 124°	0.041
4	C5-C6-P7-C8 16°; C6-C10-O11-C12 120°; C10-O11-C12-C13 -13°; C20-C21-N22-O23 56°; C21-N22-O23-H41 126°	0.048
5	C5-C6-P7-C8 11°; C6-C10-O11-C12 144°; C10-O11-C12-C13 138°; C20-C21-N22-O23 173°; C21-N22-O23-H41 122°	0.050